Calculated reaction energies (isolated molecules, 298.15 K, from a machine-learned potential, ±0.6 kcal/mol)

reaction	reaction enthalpy (kcal/mol)	Gibbs energy of reaction (kcal/mol)
O=C(CCCCO)OO ⇌ O=CCCCC(=O)OO + [H][H]	16.8	7.3
O=C(CCCCO)OO + [H][H] ⇌ O=C(O)CCCCO + O	-79.5	-82.1
CS(=O)(=O)N1CCC(C#N)CC1 + C ⇌ C#N + CC1CCN(S(C)(=O)=O)CC1	7.6	7.1
CS(=O)(=O)N1CCC(C#N)CC1 + O ⇌ CS(=O)(=O)N1CCC(C(N)=O)CC1	-17.3	-6.6
FC1CSCN1 + ClCl ⇌ FC1CSC(Cl)N1 + Cl	-30.6	-30.2
FC1CSCN1 + ClCl ⇌ FC1(Cl)CSCN1 + Cl	-29.2	-28.5
OCc1ccc2ccc(-c3ccccc3)nc2c1 ⇌ O=Cc1ccc2ccc(-c3ccccc3)nc2c1 + [H][H]	14.0	5.6
OCc1ccc2ccc(-c3ccccc3)nc2c1 + ClCl ⇌ OCc1ccc2cc(Cl)c(-c3ccccc3)nc2c1 + Cl	-25.7	-25.1